**Calculated geometry (isolated molecules, Å, at the energy minimum)**

C/N=C\C=C\c1cccs1, C8H9NS

Rotational constants (GHz): 3.519, 0.504, 0.442

19
C/N=C\C=C\c1cccs1 C8H9NS
C -3.000 1.410 -1.783
N -3.209 0.007 -1.451
C -2.272 -0.609 -0.840
C -0.979 -0.086 -0.418
C -0.095 -0.871 0.225
C 1.215 -0.483 0.695
C 2.114 -1.287 1.355
C 3.319 -0.619 1.690
C 3.318 0.684 1.280
S 1.860 1.104 0.488
H -3.891 1.789 -2.275
H -2.817 2.014 -0.892
H -2.155 1.538 -2.463
H -2.453 -1.657 -0.602
H -0.735 0.947 -0.629
H -0.365 -1.904 0.425
H 1.906 -2.321 1.585
H 4.144 -1.078 2.210
H 4.096 1.419 1.399

O=C[C@@H](/C=C/OC(F)(F)F)c1ccco1, C9H7F3O3

Rotational constants (GHz): 0.862, 0.349, 0.282

22
O=C[C@@H](/C=C/OC(F)(F)F)c1ccco1 C9H7F3O3
O -2.601 0.488 2.298
C -1.468 0.883 2.224
C -0.331 0.105 1.570
C -0.842 -1.100 0.835
C -0.396 -1.451 -0.362
O -0.874 -2.613 -0.950
C -0.652 -2.723 -2.273
F 0.650 -2.708 -2.570
F -1.217 -1.733 -2.964
F -1.162 -3.868 -2.678
C 0.511 1.026 0.760
C 1.831 1.341 0.770
C 2.026 2.297 -0.279
C 0.809 2.489 -0.840
O -0.130 1.725 -0.221
H -1.165 1.852 2.659
H 0.296 -0.219 2.410
H -1.607 -1.690 1.318
H 0.349 -0.910 -0.926
H 2.572 0.936 1.437
H 2.945 2.771 -0.572
H 0.455 3.103 -1.646

O=C[C@@H](/C=C\OC(F)(F)F)c1ccco1, C9H7F3O3

Rotational constants (GHz): 0.919, 0.327, 0.270

22
O=C[C@@H](/C=C\OC(F)(F)F)c1ccco1 C9H7F3O3
O -2.019 1.633 -2.260
C -1.566 1.765 -1.153
C -0.800 0.684 -0.406
C -0.644 -0.557 -1.233
C -0.660 -1.781 -0.728
O -0.830 -1.958 0.640
C -0.987 -3.232 1.048
F 0.069 -3.990 0.749
F -1.142 -3.222 2.357
F -2.052 -3.812 0.494
C 0.506 1.242 0.054
C 1.055 1.449 1.276
C 2.353 2.011 1.042
C 2.484 2.102 -0.303
O 1.366 1.641 -0.926
H -1.674 2.713 -0.597
H -1.372 0.465 0.500
H -0.500 -0.447 -2.297
H -0.534 -2.682 -1.308
H 0.599 1.218 2.222
H 3.083 2.303 1.774
H 3.267 2.455 -0.947

Cl[C@@H]1C[C@@H]2NCO[C@@H]2CS1, C6H10ClNOS

Rotational constants (GHz): 1.865, 0.673, 0.557

20
Cl[C@@H]1C[C@@H]2NCO[C@@H]2CS1 C6H10ClNOS
Cl -0.598 -3.419 1.186
C -0.999 -1.662 1.127
C -0.679 -1.141 -0.265
C -0.763 0.377 -0.377
N -0.429 0.787 -1.747
C 0.979 1.088 -1.665
O 1.196 1.717 -0.404
C 0.289 1.108 0.510
C 1.019 0.171 1.458
S -0.180 -0.743 2.447
H -2.065 -1.619 1.331
H 0.319 -1.478 -0.545
H -1.372 -1.591 -0.973
H -1.771 0.706 -0.133
H -0.923 1.644 -1.960
H 1.554 0.160 -1.719
H 1.299 1.766 -2.450
H -0.180 1.901 1.092
H 1.680 -0.509 0.923
H 1.623 0.735 2.166

Cl[C@@H]1C[C@@H]2NCO[C@H]2CS1, C6H10ClNOS

Rotational constants (GHz): 2.091, 0.630, 0.502

20
Cl[C@@H]1C[C@@H]2NCO[C@H]2CS1 C6H10ClNOS
Cl 1.456 -2.444 2.649
C 0.389 -1.613 1.491
C 1.212 -0.958 0.389
C 0.260 -0.239 -0.536
N 0.830 0.415 -1.710
C -0.257 1.288 -2.114
O -1.048 1.610 -0.944
C -0.480 0.900 0.144
C -1.499 0.395 1.134
S -0.612 -0.456 2.473
H -0.258 -2.383 1.074
H 1.769 -1.730 -0.143
H 1.922 -0.262 0.838
H -0.492 -0.949 -0.903
H 1.616 0.981 -1.412
H 0.122 2.203 -2.564
H -0.912 0.771 -2.814
H 0.241 1.534 0.675
H -2.217 -0.269 0.652
H -2.041 1.205 1.618

Cl[C@@H]1C[C@H]2NCO[C@@H]2CS1, C6H10ClNOS

Rotational constants (GHz): 1.652, 0.751, 0.619

20
Cl[C@@H]1C[C@H]2NCO[C@@H]2CS1 C6H10ClNOS
Cl -0.244 -0.717 3.077
C 0.143 -1.634 1.569
C 1.157 -0.838 0.745
C 0.491 0.375 0.146
N 1.316 1.255 -0.677
C 0.303 2.036 -1.362
O -0.899 1.234 -1.475
C -0.639 0.014 -0.802
C -1.832 -0.541 -0.066
S -1.340 -2.122 0.677
H 0.577 -2.568 1.912
H 1.532 -1.493 -0.046
H 1.991 -0.552 1.386
H 0.072 0.987 0.950
H 1.811 0.689 -1.358
H 0.050 2.917 -0.774
H 0.638 2.332 -2.354
H -0.286 -0.743 -1.517
H -2.182 0.149 0.702
H -2.658 -0.780 -0.733